**Computed conformers (gas phase, atoms numbered as in the SMILES, hydrogens last, ±0.1 kcal/mol)**

CC#C/C=C\N(C)CC

conformer	shape	ΔE (kcal/mol)
1	C4-C5-N6-C7 162°; C5-N6-C8-C9 76°	0.00
2	C4-C5-N6-C7 -162°; C5-N6-C8-C9 -76°	0.01
3	C4-C5-N6-C7 10°; C5-N6-C8-C9 -80°	0.42
4	C4-C5-N6-C7 -9°; C5-N6-C8-C9 80°	0.42

CC#C/C=C\N(C)CC(=O)O

conformer	shape	ΔE (kcal/mol)
1	C4-C5-N6-C7 -157°; C5-N6-C8-C9 -74°; N6-C8-C9-O10 -9°; C8-C9-O11-H22 179°	0.00
2	C4-C5-N6-C7 171°; C5-N6-C8-C9 -102°; N6-C8-C9-O10 175°; C8-C9-O11-H22 5°	0.94
3	C4-C5-N6-C7 13°; C5-N6-C8-C9 -80°; N6-C8-C9-O10 3°; C8-C9-O11-H22 -180°	2.05
4	C4-C5-N6-C7 -14°; C5-N6-C8-C9 79°; N6-C8-C9-O10 -4°; C8-C9-O11-H22 180°	2.07